# Dissociation curves (calculated, isolated molecules, molecules kept rigid in the shapes that they have in contact, zero with the same shapes far apart, from a machine-learned potential, ±0.4 kJ/mol)

## C=CC[N+](=O)[O-] and Fc1ccccc1 (fluorobenzene), N···C

| distance (Å) | energy (kJ/mol) |
| --- | --- |
| 2.82 | -10.2 |
| 3.02 | -21.2 |
| 3.22 | -23.7 |
| 3.42 | -22.3 |
| 3.62 | -19.5 |
| 3.92 | -15.0 |
| 4.22 | -11.2 |
| 4.72 | -6.9 |
| 5.22 | -4.4 |
| 6.22 | -2.0 |
| 7.22 | -1.1 |
| 9.22 | -0.4 |

## C#CB(O)O and O=c1cccc[nH]1 (2-pyridone), H···O

| distance (Å) | energy (kJ/mol) |
| --- | --- |
| 1.31 | -17.7 |
| 1.51 | -53.1 |
| 1.71 | -60.6 |
| 1.91 | -56.6 |
| 2.11 | -48.8 |
| 2.41 | -36.5 |
| 2.71 | -26.4 |
| 3.21 | -15.3 |
| 3.71 | -9.1 |
| 4.71 | -3.7 |
| 5.71 | -1.7 |
| 7.71 | -0.6 |

## O=CC/C=C/[SiH3] and CC(C)=O (acetone), O···C

| distance (Å) | energy (kJ/mol) |
| --- | --- |
| 2.60 | -16.8 |
| 2.80 | -25.2 |
| 3.00 | -27.1 |
| 3.20 | -25.9 |
| 3.40 | -23.3 |
| 3.70 | -18.9 |
| 4.00 | -14.8 |
| 4.50 | -9.8 |
| 5.00 | -6.6 |
| 6.00 | -3.1 |
| 7.00 | -1.7 |
| 9.00 | -0.7 |

## C[C@@H](C#N)CCl and OC=O, N···H

| distance (Å) | energy (kJ/mol) |
| --- | --- |
| 1.56 | -16.4 |
| 1.76 | -35.5 |
| 1.96 | -39.6 |
| 2.16 | -37.4 |
| 2.36 | -32.9 |
| 2.66 | -25.5 |
| 2.96 | -19.3 |
| 3.46 | -12.2 |
| 3.96 | -7.9 |
| 4.96 | -3.6 |
| 5.96 | -1.9 |
| 7.96 | -0.7 |

## O=C(F)CCO and CNC (dimethylamine), H···N

| distance (Å) | energy (kJ/mol) |
| --- | --- |
| 1.40 | -15.9 |
| 1.60 | -42.4 |
| 1.80 | -48.1 |
| 2.00 | -45.0 |
| 2.20 | -38.8 |
| 2.50 | -28.8 |
| 2.80 | -20.5 |
| 3.30 | -11.3 |
| 3.80 | -6.2 |
| 4.80 | -1.9 |
| 5.80 | -0.6 |
| 7.80 | 0.0 |

## C[C@@](N)(O)Cl and CN(C)C (trimethylamine), H···N

| distance (Å) | energy (kJ/mol) |
| --- | --- |
| 1.32 | -18.8 |
| 1.52 | -55.5 |
| 1.72 | -63.4 |
| 1.92 | -59.2 |
| 2.12 | -50.8 |
| 2.42 | -37.7 |
| 2.72 | -26.9 |
| 3.22 | -15.1 |
| 3.72 | -8.7 |
| 4.72 | -3.3 |
| 5.72 | -1.4 |
| 7.72 | -0.4 |